Bond dissociation enthalpies of C=CCOC(=O)c1cccc(-c2ccccc2)c1 (calculated, isolated molecules, 298.15 K, from a machine-learned potential, ±3 kJ/mol):

bond	radicals formed	bond dissociation enthalpy (kJ/mol)
C-C	vinyl radical, [CH]=C + [CH2]OC(=O)c1cccc(-c2ccccc2)c1	415.0
C-O	allyl radical, [CH2]C=C + [O]C(=O)c1cccc(-c2ccccc2)c1	308.9
C-O	C=CC[O] + O=[C]c1cccc(-c2ccccc2)c1	420.4
C-C	C=CCO[C]=O + [c]1cccc(-c2ccccc2)c1	450.1
C-C	C=CCOC(=O)c1c[c]ccc1 + phenyl radical, [c]1ccccc1	494.8
C-H	[CH]=CCOC(=O)c1cccc(-c2ccccc2)c1 + hydrogen atom, [H]	467.5
C-H	C=[C]COC(=O)c1cccc(-c2ccccc2)c1 + hydrogen atom, [H]	458.4
C-H	C=C[CH]OC(=O)c1cccc(-c2ccccc2)c1 + hydrogen atom, [H]	347.1
C-H	C=CCOC(=O)c1[c]ccc(-c2ccccc2)c1 + hydrogen atom, [H]	477.1
C-H	C=CCOC(=O)c1c[c]cc(-c2ccccc2)c1 + hydrogen atom, [H]	472.1
C-H	C=CCOC(=O)c1cc[c]c(-c2ccccc2)c1 + hydrogen atom, [H]	471.0
C-H	C=CCOC(=O)c1cccc(-c2[c]cccc2)c1 + hydrogen atom, [H]	470.4
C-H	C=CCOC(=O)c1cccc(-c2c[c]ccc2)c1 + hydrogen atom, [H]	471.4
C-H	C=CCOC(=O)c1cccc(-c2cc[c]cc2)c1 + hydrogen atom, [H]	472.7
C-H	C=CCOC(=O)c1[c]c(-c2ccccc2)ccc1 + hydrogen atom, [H]	473.7